# Heats of reaction, computed (isolated molecules, 298.15 K, machine-learned potential, ±0.03 eV)

reaction	reaction enthalpy (eV)	Gibbs energy of reaction (eV)
C=C(CCl)C(=O)C(=O)NC(C)=O + hydrogen chloride, Cl -> C=C(C)C(=O)C(=O)NC(C)=O + chlorine, ClCl	1.113	1.079
CC(=O)NC(=O)C(=O)C(C)(Br)CBr -> C=C(C)C(=O)C(=O)NC(C)=O + bromine, BrBr	1.103	0.574
C=C(C)C(=O)C(=O)NC(=O)CCl + hydrogen chloride, Cl -> C=C(C)C(=O)C(=O)NC(C)=O + chlorine, ClCl	0.957	0.942
CC(=O)NC(=O)C(=O)C1(C)CC=CCC1 -> C=C(C)C(=O)C(=O)NC(C)=O + 1,3-butadiene, C=CC=C	1.648	0.974
CC(Cl)c1cccc(S(=O)(=O)NCBr)c1 -> C=Cc1cccc(S(=O)(=O)NCBr)c1 + hydrogen chloride, Cl	0.605	0.120
C=Cc1cccc(S(=O)(=O)NCBr)c1[N+](=O)[O-] + water, O -> C=Cc1cccc(S(=O)(=O)NCBr)c1 + nitric acid, O[N+](=O)[O-]	1.007	0.906
C=Cc1cccc(S(=O)(=O)NCCl)c1 + hydrogen bromide, Br -> C=Cc1cccc(S(=O)(=O)NCBr)c1 + hydrogen chloride, Cl	-0.093	-0.081
C=Cc1cccc(S(=O)(=O)NCBr)c1Cl + hydrogen chloride, Cl -> C=Cc1cccc(S(=O)(=O)NCBr)c1 + chlorine, ClCl	0.963	0.935
CC(=O)OC(=O)CC(N)=O + COC(F)(F)F -> NC(=O)CC(=O)OC(=O)COC(F)(F)F + methane, C	0.038	0.185
NC(=O)C(Cl)C(=O)OC(=O)COC(F)(F)F + hydrogen chloride, Cl -> NC(=O)CC(=O)OC(=O)COC(F)(F)F + chlorine, ClCl	0.960	0.922
NC(=O)CC(=O)OC(=O)C(Cl)OC(F)(F)F + hydrogen chloride, Cl -> NC(=O)CC(=O)OC(=O)COC(F)(F)F + chlorine, ClCl	0.994	0.972
ammonia, N + O=C(O)CC(=O)OC(=O)COC(F)(F)F -> NC(=O)CC(=O)OC(=O)COC(F)(F)F + water, O	-0.114	-0.119
ethane, CC + CC(=O)NC1CCC(=O)C(C)C1 -> CCC1CC(NC(C)=O)CCC1=O + methane, C	-0.101	-0.056
CCC1CC(NC(C)=O)CCC1=NO + water, O -> CCC1CC(NC(C)=O)CCC1=O + hydroxylamine, NO	0.456	0.385
ethane, CC + CCC1CC(NC=O)CCC1=O -> CCC1CC(NC(C)=O)CCC1=O + methane, C	-0.399	-0.380
CCC1CC(NC(C)=O)CC(Cl)C1=O + hydrogen chloride, Cl -> CCC1CC(NC(C)=O)CCC1=O + chlorine, ClCl	1.237	1.188
NCc1ccc(C(=O)CCl)s1 + hydrogen chloride, Cl -> CC(=O)c1ccc(CN)s1 + chlorine, ClCl	1.041	1.008
CC(O)(O)c1ccc(CN)s1 -> CC(=O)c1ccc(CN)s1 + water, O	0.041	-0.475
COC(C)(O)c1ccc(CN)s1 -> CC(=O)c1ccc(CN)s1 + methanol, CO	0.228	-0.357
CC(=O)c1ccc(C(N)Cl)s1 + hydrogen chloride, Cl -> CC(=O)c1ccc(CN)s1 + chlorine, ClCl	1.407	1.369
CC(=O)NC(Br)C(Br)C=Cc1ccncc1 -> CC(=O)NC=CC=Cc1ccncc1 + bromine, BrBr	0.925	0.407
CC(=O)NC=CC=Cc1ccnc(Cl)c1 + hydrogen chloride, Cl -> CC(=O)NC=CC=Cc1ccncc1 + chlorine, ClCl	1.349	1.315
CC(=O)NCCC=Cc1ccncc1 -> CC(=O)NC=CC=Cc1ccncc1 + hydrogen, [H][H]	0.922	0.544
acetic acid, CC(=O)O + NC=CC=Cc1ccncc1 -> CC(=O)NC=CC=Cc1ccncc1 + water, O	-0.131	-0.062
C=[O+][O-] + methyl acetate, COC(C)=O -> COC(=O)C=[O+][O-] + methane, C	-0.062	0.041
methanol, CO + O=C(O)C=[O+][O-] -> COC(=O)C=[O+][O-] + water, O	-0.059	-0.037
O=C(C=[O+][O-])OCCl + hydrogen chloride, Cl -> COC(=O)C=[O+][O-] + chlorine, ClCl	1.163	1.133
CC=[O+][O-] + methyl formate, COC=O -> COC(=O)C=[O+][O-] + methane, C	0.095	0.171
NC1CC(c2ccccc2)OC1=O + 2 water, O -> O=C1OC(c2ccccc2)CC1[N+](=O)[O-] + 3 hydrogen, [H][H]	4.754	4.615
O=C1OC(c2ccccc2[N+](=O)[O-])CC1[N+](=O)[O-] + water, O -> O=C1OC(c2ccccc2)CC1[N+](=O)[O-] + nitric acid, O[N+](=O)[O-]	1.206	1.114
O=C1OC(c2ccc([N+](=O)[O-])cc2)CC1[N+](=O)[O-] + water, O -> O=C1OC(c2ccccc2)CC1[N+](=O)[O-] + nitric acid, O[N+](=O)[O-]	1.267	1.197
O=C1OC(c2ccccc2Cl)CC1[N+](=O)[O-] + hydrogen chloride, Cl -> O=C1OC(c2ccccc2)CC1[N+](=O)[O-] + chlorine, ClCl	1.274	1.234
COC(C)(Cl)C[N+](=O)[O-] + hydrogen chloride, Cl -> COC(C)C[N+](=O)[O-] + chlorine, ClCl	1.396	1.324
CC(C[N+](=O)[O-])OCCl + hydrogen chloride, Cl -> COC(C)C[N+](=O)[O-] + chlorine, ClCl	1.401	1.355
ethane, CC + COCC[N+](=O)[O-] -> COC(C)C[N+](=O)[O-] + methane, C	-0.265	-0.225
COC(C)CN + 2 water, O -> COC(C)C[N+](=O)[O-] + 3 hydrogen, [H][H]	4.502	4.349
C#CC1C=CC(c2ccc(C#N)cc2[N+](=O)[O-])C=C1 + water, O -> C#CC1C=CC(c2ccc(C#N)cc2)C=C1 + nitric acid, O[N+](=O)[O-]	1.100	1.023
C#CC1C=CC(c2ccc(C#N)cc2)CC1Cl -> C#CC1C=CC(c2ccc(C#N)cc2)C=C1 + hydrogen chloride, Cl	0.639	0.153
C#CC1C=CC(c2ccc(C#N)cc2Cl)C=C1 + hydrogen chloride, Cl -> C#CC1C=CC(c2ccc(C#N)cc2)C=C1 + chlorine, ClCl	1.211	1.178
C#CC1C=CC(c2ccc(C#N)cc2)C(Cl)C1 -> C#CC1C=CC(c2ccc(C#N)cc2)C=C1 + hydrogen chloride, Cl	0.657	0.173
CC(=O)NCNS(C)(=O)=O + methylcyclopropane, CC1CC1 -> CC(=O)NCNS(=O)(=O)CC1CC1 + methane, C	-0.187	-0.079
CCCCS(=O)(=O)NCNC(C)=O -> CC(=O)NCNS(=O)(=O)CC1CC1 + hydrogen, [H][H]	1.510	1.162
CC(=O)NCNS(=O)(=O)C(Cl)C1CC1 + hydrogen chloride, Cl -> CC(=O)NCNS(=O)(=O)CC1CC1 + chlorine, ClCl	1.133	1.101
acetic acid, CC(=O)O + NCNS(=O)(=O)CC1CC1 -> CC(=O)NCNS(=O)(=O)CC1CC1 + water, O	-0.318	-0.236